## Enthalpies of homolysis (computed, gas phase, 298.15 K, some bonds left out, ±2 kJ/mol)

### CC(=O)Oc1coc(Cl)n1

| bond | radicals formed | enthalpy of homolysis (kJ/mol) |
| --- | --- | --- |
| C-O | C[C]=O + [O]c1coc(Cl)n1 | 299 |
| C-C | [CH3] + O=[C]Oc1coc(Cl)n1 | 407 |
| C-H | [CH2]C(=O)Oc1coc(Cl)n1 + [H] | 411 |
| C-Cl | CC(=O)Oc1co[c]n1 + [Cl] | 417 |
| C-O | CC([O])=O + Clc1n[c]co1 | 446 |
| C-H | CC(=O)Oc1[c]oc(Cl)n1 + [H] | 516 |

### FC(F)(F)c1ncc(Br)cn1

| bond | radicals formed | enthalpy of homolysis (kJ/mol) |
| --- | --- | --- |
| C-Br | FC(F)(F)c1nc[c]cn1 + [Br] | 343 |
| C-C | F[C](F)F + Brc1cn[c]nc1 | 433 |
| C-H | FC(F)(F)c1n[c]c(Br)cn1 + [H] | 456 |
| C-F | [F] + F[C](F)c1ncc(Br)cn1 | 489 |

### O=C(CS)OC(=O)Cc1ccc(F)cc1

| bond | radicals formed | enthalpy of homolysis (kJ/mol) |
| --- | --- | --- |
| C-S | [CH2]C(=O)OC(=O)Cc1ccc(F)cc1 + [SH] | 288 |
| C-C | O=[C]OC(=O)CS + [CH2]c1ccc(F)cc1 | 329 |
| C-C | O=[C]OC(=O)Cc1ccc(F)cc1 + [CH2]S | 347 |
| C-H | O=C([CH]S)OC(=O)Cc1ccc(F)cc1 + [H] | 349 |
| C-H | O=C([CH]c1ccc(F)cc1)OC(=O)CS + [H] | 351 |
| S-H | O=C(C[S])OC(=O)Cc1ccc(F)cc1 + [H] | 365 |
| C-O | O=[C]CS + [O]C(=O)Cc1ccc(F)cc1 | 376 |
| C-O | [O]C(=O)CS + O=[C]Cc1ccc(F)cc1 | 380 |
| C-C | [CH2]C(=O)OC(=O)CS + Fc1cc[c]cc1 | 418 |
| C-H | O=C(CS)OC(=O)Cc1[c]cc(F)cc1 + [H] | 470 |
| C-H | O=C(CS)OC(=O)Cc1c[c]c(F)cc1 + [H] | 483 |
| C-F | O=C(CS)OC(=O)Cc1cc[c]cc1 + [F] | 528 |

### COC1NC1C(=O)O

| bond | radicals formed | enthalpy of homolysis (kJ/mol) |
| --- | --- | --- |
| C-O | C[O] + O=C(O)C1[CH]N1 | 396 |
| C-H | [CH2]OC1NC1C(=O)O + [H] | 410 |
| C-C | COC1[CH]N1 + O=[C]O | 419 |
| N-H | COC1[N]C1C(=O)O + [H] | 421 |
| C-H | CO[C]1NC1C(=O)O + [H] | 433 |
| C-H | COC1N[C]1C(=O)O + [H] | 436 |
| C-O | COC1NC1[C]=O + [OH] | 463 |
| O-H | COC1NC1C([O])=O + [H] | 465 |

### N#CCc1ncccc1CN

| bond | radicals formed | enthalpy of homolysis (kJ/mol) |
| --- | --- | --- |
| C-N | [CH2]c1cccnc1CC#N + [NH2] | 313 |
| C-H | N#CCc1ncccc1[CH]N + [H] | 338 |
| C-H | N#C[CH]c1ncccc1CN + [H] | 364 |
| C-C | [CH2]C#N + NCc1[c]nccc1 | 385 |
| C-C | N#CCc1[c]cccn1 + [CH2]N | 405 |
| N-H | N#CCc1ncccc1C[NH] + [H] | 420 |
| C-H | N#CCc1n[c]ccc1CN + [H] | 452 |
| C-C | [C]#N + [CH2]c1ncccc1CN | 461 |
| C-H | N#CCc1ncc[c]c1CN + [H] | 470 |
| C-H | N#CCc1nc[c]cc1CN + [H] | 475 |

### NC(=O)c1ccc(C=O)cc1

| bond | radicals formed | enthalpy of homolysis (kJ/mol) |
| --- | --- | --- |
| C-H | NC(=O)c1ccc([C]=O)cc1 + [H] | 382 |
| C-C | NC(=O)c1cc[c]cc1 + [CH]=O | 413 |
| C-N | [NH2] + O=[C]c1ccc(C=O)cc1 | 413 |
| C-C | N[C]=O + O=Cc1cc[c]cc1 | 418 |
| N-H | [NH]C(=O)c1ccc(C=O)cc1 + [H] | 464 |
| C-H | NC(=O)c1c[c]c(C=O)cc1 + [H] | 475 |
| C-H | NC(=O)c1[c]cc(C=O)cc1 + [H] | 483 |

### C1CC2CCNCC23CNCC3C1

| bond | radicals formed | enthalpy of homolysis (kJ/mol) |
| --- | --- | --- |
| C-H | [CH]1NCC2CCCC3CCNCC132 + [H] | 375 |
| C-H | [CH]1NCC23CNCCC2CCCC13 + [H] | 379 |
| N-H | C1CC2CCNCC23C[N]CC3C1 + [H] | 382 |
| C-H | [CH]1CC2CCCC3CNCC23CN1 + [H] | 385 |
| C-H | [CH]1NCCC2CCCC3CNCC123 + [H] | 390 |
| C-H | C1C[C]2CNCC23CNCCC3C1 + [H] | 396 |
| N-H | C1CC2CC[N]CC23CNCC3C1 + [H] | 396 |
| C-H | C1C[C]2CCNCC23CNCC3C1 + [H] | 404 |
| C-H | [CH]1CCC2CNCC23CNCCC13 + [H] | 407 |
| C-H | [CH]1CCC2CCNCC23CNCC13 + [H] | 409 |
| C-H | [CH]1CC2CCNCC23CNCC3C1 + [H] | 409 |
| C-H | [CH]1CNCC23CNCC2CCCC13 + [H] | 416 |

### C=Cc1cc(CN)nc(C#N)n1

| bond | radicals formed | enthalpy of homolysis (kJ/mol) |
| --- | --- | --- |
| C-H | C=Cc1cc([CH]N)nc(C#N)n1 + [H] | 310 |
| C-N | [CH2]c1cc(C=C)nc(C#N)n1 + [NH2] | 320 |
| C-C | C=Cc1c[c]nc(C#N)n1 + [CH2]N | 396 |
| N-H | C=Cc1cc(C[NH])nc(C#N)n1 + [H] | 418 |
| C-H | C=[C]c1cc(CN)nc(C#N)n1 + [H] | 467 |
| C-H | [CH]=Cc1cc(CN)nc(C#N)n1 + [H] | 475 |
| C-C | [CH]=C + N#Cc1n[c]cc(CN)n1 | 478 |
| C-H | C=Cc1[c]c(CN)nc(C#N)n1 + [H] | 481 |
| C-C | C=Cc1cc(CN)n[c]n1 + [C]#N | 525 |